Reaction enthalpies from bond strengths, computed (isolated molecules, 298.15 K, bond dissociation enthalpies in kcal/mol, from a machine-learned potential, ±0.6 kcal/mol)

C=Cc1cnc(C(=O)OC)nc1 + Cl (hydrogen chloride) → C=CCl (vinyl chloride) + COC(=O)c1ncccn1: ΔH 11.6 kcal/mol
  broken: C-C in C=Cc1cnc(C(=O)OC)nc1 117.8, Cl-H in Cl (hydrogen chloride) 103.0
  formed: C-Cl in C=CCl (vinyl chloride) 94.6, C-H in COC(=O)c1ncccn1 114.6